## Proton affinities, computed (gas phase, 298.15 K, ±0.6 kcal/mol)

### CSC1C(=O)NC(=O)C1C(=O)O

| ion formed | atom | proton affinity (kcal/mol) |
| --- | --- | --- |
| CSC1C(=O)NC(=[OH+])C1C(=O)O | O | 200.2 |
| CSC1C(=[OH+])NC(=O)C1C(=O)O | O | 196.8 |
| CSC1C(=O)NC(=O)C1C(O)=[OH+] | O | 196.3 |
| C[SH+]C1C(=O)NC(=O)C1C(=O)O | S | 192.3 |

### CSC1C(=O)NC(=O)C1Cl

| ion formed | atom | proton affinity (kcal/mol) |
| --- | --- | --- |
| CSC1C(=[OH+])NC(=O)C1Cl | O | 193.7 |
| CSC1C(=O)NC(=[OH+])C1Cl | O | 193.2 |
| C[SH+]C1C(=O)NC(=O)C1Cl | S | 190.3 |

### CSC1C(=O)NC(=O)C1O

| ion formed | atom | proton affinity (kcal/mol) |
| --- | --- | --- |
| CSC1C(=O)NC(=[OH+])C1O | O | 197.6 |
| CSC1C(=[OH+])NC(=O)C1O | O | 197.4 |
| C[SH+]C1C(=O)NC(=O)C1O | S | 194.6 |
| CSC1C(=O)NC(=O)C1[OH2+] | O | 186.8 |

### CSC1CC(=O)NC1=O

| ion formed | atom | proton affinity (kcal/mol) |
| --- | --- | --- |
| CSC1CC(=O)NC1=[OH+] | O | 198.4 |
| CSC1CC(=[OH+])NC1=O | O | 196.8 |
| C[SH+]C1CC(=O)NC1=O | S | 192.4 |

### C[Si](C)(C)C1C(=O)NC(=O)C1CC(=O)O

| ion formed | atom | proton affinity (kcal/mol) |
| --- | --- | --- |
| C[Si](C)(C)C1C(=O)NC(=[OH+])C1CC(=O)O | O | 213.8 |
| C[Si](C)(C)C1C(=[OH+])NC(=O)C1CC(=O)O | O | 209.0 |

### Cc1ccc(C2C(=O)NC(=O)C2S)cc1

| ion formed | atom | proton affinity (kcal/mol) |
| --- | --- | --- |
| Cc1ccc(C2C(=[OH+])NC(=O)C2S)cc1 | O | 201.7 |
| Cc1ccc(C2C(=O)NC(=[OH+])C2S)cc1 | O | 201.5 |
| Cc1ccc(C2C(=O)NC(=O)C2[SH2+])cc1 | S | 191.1 |

### N#CC1C(=O)NC(=O)C1C1CCC1

| ion formed | atom | proton affinity (kcal/mol) |
| --- | --- | --- |
| N#CC1C(=O)NC(=[OH+])C1C1CCC1 | O | 191.7 |
| N#CC1C(=[OH+])NC(=O)C1C1CCC1 | O | 189.3 |
| [NH+]#CC1C(=O)NC(=O)C1C1CCC1 | N | 185.9 |

### N#CC1C(=O)NC(=O)C1c1ccccc1

| ion formed | atom | proton affinity (kcal/mol) |
| --- | --- | --- |
| N#CC1C(=O)NC(=[OH+])C1c1ccccc1 | O | 192.6 |
| N#CC1C(=[OH+])NC(=O)C1c1ccccc1 | O | 189.1 |
| [NH+]#CC1C(=O)NC(=O)C1c1ccccc1 | N | 187.8 |

### N#CCC1C(=O)NC(=O)C1O

| ion formed | atom | proton affinity (kcal/mol) |
| --- | --- | --- |
| N#CCC1C(=O)NC(=[OH+])C1O | O | 191.9 |
| N#CCC1C(=[OH+])NC(=O)C1O | O | 190.9 |
| [NH+]#CCC1C(=O)NC(=O)C1O | N | 189.8 |
| N#CCC1C(=O)NC(=O)C1[OH2+] | O | 178.9 |

### N#CCC1C(=O)NC(=O)C1S

| ion formed | atom | proton affinity (kcal/mol) |
| --- | --- | --- |
| N#CCC1C(=O)NC(=[OH+])C1S | O | 192.9 |
| N#CCC1C(=[OH+])NC(=O)C1S | O | 191.2 |
| [NH+]#CCC1C(=O)NC(=O)C1S | N | 188.3 |
| N#CCC1C(=O)NC(=O)C1[SH2+] | S | 181.9 |

### N#Cc1ccc(C2C(=O)NC(=O)C2Br)cc1

| ion formed | atom | proton affinity (kcal/mol) |
| --- | --- | --- |
| [NH+]#Cc1ccc(C2C(=O)NC(=O)C2Br)cc1 | N | 192.7 |
| N#Cc1ccc(C2C(=O)NC(=[OH+])C2Br)cc1 | O | 191.1 |
| N#Cc1ccc(C2C(=[OH+])NC(=O)C2Br)cc1 | O | 190.8 |

### N#Cc1ccc(C2C(=O)NC(=O)C2CO)cc1

| ion formed | atom | proton affinity (kcal/mol) |
| --- | --- | --- |
| N#Cc1ccc(C2C(=O)NC(=[OH+])C2CO)cc1 | O | 201.4 |
| N#Cc1ccc(C2C(=[OH+])NC(=O)C2CO)cc1 | O | 198.5 |
| [NH+]#Cc1ccc(C2C(=O)NC(=O)C2CO)cc1 | N | 195.0 |